Calculated proton affinities of CC(O)C(=O)CO (isolated molecules, 298.15 K, ±0.4 kcal/mol):

| ion formed | atom | proton affinity (kcal/mol) |
| --- | --- | --- |
| CC(O)C(=[OH+])CO | O | 197.3 |
| CC([OH2+])C(=O)CO | O | 192.2 |